Proton affinities, calculated (gas phase, 298.15 K, ±2 kJ/mol)

CN(C)c1coc(-c2ccccc2)n1:

ion formed: atom; proton affinity (kJ/mol)
- CN(C)c1coc(-c2ccccc2)[nH+]1: N; 935.3
- C[NH+](C)c1coc(-c2ccccc2)n1: N; 926.5

CN(C)c1coc(Br)n1:

- C[NH+](C)c1coc(Br)n1: N; 900.3
- CN(C)c1coc(Br)[nH+]1: N; 891.8

CN(C)c1coc(C#N)n1:

- C[NH+](C)c1coc(C#N)n1: N; 869.7
- CN(C)c1coc(C#N)[nH+]1: N; 848.2
- CN(C)c1coc(C#[NH+])n1: N; 788.3

CN(C)c1coc(C(=O)O)n1:

- CN(C)c1coc(C(=O)O)[nH+]1: N; 893.3
- C[NH+](C)c1coc(C(=O)O)n1: N; 890.0
- CN(C)c1coc(C(O)=[OH+])n1: O; 841.9
- CN(C)c1coc(C(=O)[OH2+])n1: O; 748.6